Calculated positions (Å) and forces (eV/Å, ±0.009), a distorted molecule. Atoms in the order of the SMILES, hydrogens last

## N#C[C@@H]1CCC=C[C@H]1c1cccs1

Energy above the relaxed shape: 1.297 eV

Positions:
N1 1.837 3.360 0.903
C2 1.343 2.314 0.922
C3 0.732 0.980 0.932
C4 1.757 -0.076 0.511
C5 2.287 0.214 -0.887
C6 1.136 0.573 -1.625
C7 -0.052 0.897 -1.452
C8 -0.492 0.951 -0.014
C9 -1.399 -0.204 0.318
C10 -1.492 -1.423 -0.295
C11 -2.438 -2.287 0.325
C12 -3.047 -1.707 1.400
S13 -2.479 -0.112 1.657
H14 0.393 0.787 1.951
H15 2.571 -0.115 1.233
H16 1.250 -1.043 0.529
H17 2.828 -0.655 -1.265
H18 3.011 1.034 -0.852
H19 1.424 0.593 -2.893
H20 -0.803 1.137 -2.193
H21 -1.052 1.877 0.138
H22 -0.907 -1.683 -1.164
H23 -2.657 -3.287 -0.014
H24 -3.800 -2.125 2.045

Forces:
N1 -0.012 -0.029 -0.004
C2 0.018 0.040 0.015
C3 -0.014 0.009 -0.010
C4 0.612 -0.235 0.774
C5 0.973 -0.469 2.664
C6 5.247 -0.726 -9.839
C7 -5.213 1.268 2.911
C8 -0.853 0.206 0.355
C9 0.008 0.082 0.048
C10 -0.010 -0.013 -0.003
C11 0.006 0.000 -0.012
C12 0.002 0.001 0.009
S13 -0.015 -0.023 0.009
H14 0.007 -0.013 -0.018
H15 -0.049 -0.036 0.136
H16 0.015 0.014 -0.026
H17 -0.270 0.069 -0.217
H18 -0.092 0.039 -0.081
H19 -0.687 -0.077 3.329
H20 0.352 -0.095 -0.139
H21 -0.019 0.005 0.100
H22 0.000 -0.015 -0.008
H23 -0.002 0.001 0.005
H24 -0.007 -0.005 0.000